Calculated heats of reaction (isolated molecules, 298.15 K, ±3 kJ/mol)

{"reaction": "OB(O)c1ccsc1 + O[N+](=O)[O-] -> O=[N+]([O-])c1cscc1B(O)O + O", "type": "nitration of the aromatic ring with nitric acid", "reaction_enthalpy_kj_per_mol": -110.6, "gibbs_energy_of_reaction_kj_per_mol": -103.6, "log10_k": 18.1}
{"reaction": "OB(O)c1ccsc1 + O[N+](=O)[O-] -> O=[N+]([O-])c1sccc1B(O)O + O", "type": "nitration of the aromatic ring with nitric acid", "reaction_enthalpy_kj_per_mol": -129.0, "gibbs_energy_of_reaction_kj_per_mol": -119.6, "log10_k": 21.0}
{"reaction": "OB(O)c1ccsc1 + ClCl -> OB(O)c1cscc1Cl + Cl", "type": "chlorination of the aromatic ring", "reaction_enthalpy_kj_per_mol": -110.1, "gibbs_energy_of_reaction_kj_per_mol": -107.2, "log10_k": 18.8}
{"reaction": "OB(O)c1ccsc1 + ClCl -> OB(O)c1ccsc1Cl + Cl", "type": "chlorination of the aromatic ring", "reaction_enthalpy_kj_per_mol": -122.3, "gibbs_energy_of_reaction_kj_per_mol": -118.8, "log10_k": 20.8}
{"reaction": "OB(O)c1cn[nH]c1 + O[N+](=O)[O-] -> O=[N+]([O-])c1n[nH]cc1B(O)O + O", "type": "nitration of the aromatic ring with nitric acid", "reaction_enthalpy_kj_per_mol": -135.6, "gibbs_energy_of_reaction_kj_per_mol": -126.3, "log10_k": 22.1}
{"reaction": "OB(O)c1cn[nH]c1 + ClCl -> OB(O)c1c[nH]nc1Cl + Cl", "type": "chlorination of the aromatic ring", "reaction_enthalpy_kj_per_mol": -135.3, "gibbs_energy_of_reaction_kj_per_mol": -131.6, "log10_k": 23.0}
{"reaction": "OB(O)c1cn[nH]c1 + ClCl -> OB(O)c1cn[nH]c1Cl + Cl", "type": "chlorination of the aromatic ring", "reaction_enthalpy_kj_per_mol": -124.2, "gibbs_energy_of_reaction_kj_per_mol": -121.1, "log10_k": 21.2}
{"reaction": "OB(O)c1cn[nH]c1 + O[N+](=O)[O-] -> O=[N+]([O-])c1[nH]ncc1B(O)O + O", "type": "nitration of the aromatic ring with nitric acid", "reaction_enthalpy_kj_per_mol": -97.7, "gibbs_energy_of_reaction_kj_per_mol": -91.1, "log10_k": 16.0}
{"reaction": "OB(O)c1cn[nH]n1 + ClCl -> OB(O)c1n[nH]nc1Cl + Cl", "type": "chlorination of the aromatic ring", "reaction_enthalpy_kj_per_mol": -106.1, "gibbs_energy_of_reaction_kj_per_mol": -103.1, "log10_k": 18.1}
{"reaction": "OB(O)c1cn[nH]n1 + O[N+](=O)[O-] -> O=[N+]([O-])c1n[nH]nc1B(O)O + O", "type": "nitration of the aromatic ring with nitric acid", "reaction_enthalpy_kj_per_mol": -105.1, "gibbs_energy_of_reaction_kj_per_mol": -98.5, "log10_k": 17.3}
{"reaction": "OB(O)c1cnc2[nH]ccc2c1 + ClCl -> OB(O)c1cnc2[nH]c(Cl)cc2c1 + Cl", "type": "chlorination of the aromatic ring", "reaction_enthalpy_kj_per_mol": -114.5, "gibbs_energy_of_reaction_kj_per_mol": -112.8, "log10_k": 19.8}
{"reaction": "OB(O)c1cnc2[nH]ccc2c1 + O[N+](=O)[O-] -> O=[N+]([O-])c1cc2cc(B(O)O)cnc2[nH]1 + O", "type": "nitration of the aromatic ring with nitric acid", "reaction_enthalpy_kj_per_mol": -121.2, "gibbs_energy_of_reaction_kj_per_mol": -115.0, "log10_k": 20.1}
{"reaction": "OB(O)c1cnc2[nH]ccc2c1 + O[N+](=O)[O-] -> O=[N+]([O-])c1nc2[nH]ccc2cc1B(O)O + O", "type": "nitration of the aromatic ring with nitric acid", "reaction_enthalpy_kj_per_mol": -133.0, "gibbs_energy_of_reaction_kj_per_mol": -125.0, "log10_k": 21.9}
{"reaction": "OB(O)c1cnc2[nH]ccc2c1 + ClCl -> OB(O)c1cnc2[nH]cc(Cl)c2c1 + Cl", "type": "chlorination of the aromatic ring", "reaction_enthalpy_kj_per_mol": -113.3, "gibbs_energy_of_reaction_kj_per_mol": -111.6, "log10_k": 19.5}
{"reaction": "OB(O)c1cnc2c(n1)CCOC2 + ClCl -> OB(O)c1cnc2c(n1)CCOC2Cl + Cl", "type": "chlorination of a saturated carbon", "reaction_enthalpy_kj_per_mol": -113.8, "gibbs_energy_of_reaction_kj_per_mol": -111.8, "log10_k": 19.6}
{"reaction": "OB(O)c1cnc2c(n1)CCOC2 + ClCl -> OB(O)c1cnc2c(n1)CC(Cl)OC2 + Cl", "type": "chlorination of a saturated carbon", "reaction_enthalpy_kj_per_mol": -138.3, "gibbs_energy_of_reaction_kj_per_mol": -135.1, "log10_k": 23.7}
{"reaction": "OB(O)c1cnc2c(n1)CCOC2 + O[N+](=O)[O-] -> O=[N+]([O-])c1nc2c(nc1B(O)O)CCOC2 + O", "type": "nitration of the aromatic ring with nitric acid", "reaction_enthalpy_kj_per_mol": -99.1, "gibbs_energy_of_reaction_kj_per_mol": -93.9, "log10_k": 16.5}
{"reaction": "OB(O)c1cnc2c(n1)CCOC2 + ClCl -> OB(O)c1nc2c(nc1Cl)COCC2 + Cl", "type": "chlorination of the aromatic ring", "reaction_enthalpy_kj_per_mol": -104.4, "gibbs_energy_of_reaction_kj_per_mol": -101.5, "log10_k": 17.8}
{"reaction": "OB(O)c1cnnc(CSC2CCCNC2)c1 + ClCl -> OB(O)c1cnnc(CSC2CCCNC2)c1Cl + Cl", "type": "chlorination of the aromatic ring", "reaction_enthalpy_kj_per_mol": -103.5, "gibbs_energy_of_reaction_kj_per_mol": -98.5, "log10_k": 17.3}
{"reaction": "OB(O)c1cnnc(CSC2CCCNC2)c1 + ClCl -> OB(O)c1cc(CSC2CCCNC2)nnc1Cl + Cl", "type": "chlorination of the aromatic ring", "reaction_enthalpy_kj_per_mol": -94.8, "gibbs_energy_of_reaction_kj_per_mol": -93.3, "log10_k": 16.3}
{"reaction": "OB(O)c1cnnc(CSC2CCCNC2)c1 + ClCl -> OB(O)c1cnnc(CSC2CCCNC2Cl)c1 + Cl", "type": "chlorination of a saturated carbon", "reaction_enthalpy_kj_per_mol": -138.9, "gibbs_energy_of_reaction_kj_per_mol": -135.5, "log10_k": 23.7}
{"reaction": "OB(O)c1cnnc(CSC2CCCNC2)c1 + OO -> O=S(Cc1cc(B(O)O)cnn1)C1CCCNC1 + O", "type": "oxidation of the sulfur atom with hydrogen peroxide", "reaction_enthalpy_kj_per_mol": -211.8, "gibbs_energy_of_reaction_kj_per_mol": -205.1, "log10_k": 35.9}